Computed tautomers (isolated molecules, 298.15 K, ±0.016 eV):

tautomer A: tautomer B; ΔH (A to B) (eV); ΔG (A to B) (eV); B at equilibrium (%)
CN=C(Cl)C[N+](=O)[O-]: CNC(Cl)=C[N+](=O)[O-]; 0.031; 0.071; 6
CN=C(Cl)C[N+](=O)[O-]: CNC(Cl)=C=[N+]([O-])O; 1.894; 1.889; <1
CN=C(Cl)C[N+](=O)[O-]: CN=C(Cl)C=[N+]([O-])O; 0.252; 0.299; <1